Relaxed molecules, calculated positions (Å). Atoms in the order of the SMILES, hydrogens last

C#CC[C@@H]1NC(=O)[C@@H]1[SiH3]:

Angles: C1–C2–C3 177°, C2–C3–C4 111°, C3–C4–N5 114°, C3–C4–C8 119°, N5–C4–C8 87°, C4–N5–C6 96°, N5–C6–O7 133°, N5–C6–C8 91°, O7–C6–C8 135°, C4–C8–C6 85°, C4–C8–Si9 121°, C6–C8–Si9 115°

Positions:
C1 -1.899 -1.746 -2.567
C2 -1.246 -0.908 -1.998
C3 -0.440 0.061 -1.258
C4 0.399 -0.634 -0.196
N5 -0.378 -1.236 0.884
C6 0.259 -0.571 1.896
O7 0.170 -0.619 3.093
C8 1.101 0.236 0.890
Si9 0.838 2.093 0.953
H10 -2.479 -2.470 -3.083
H11 -1.099 0.792 -0.786
H12 0.216 0.598 -1.946
H13 1.080 -1.342 -0.670
H14 -1.015 -2.015 0.896
H15 2.164 0.013 0.995
H16 1.557 2.636 2.117
H17 1.368 2.707 -0.283
H18 -0.599 2.402 1.061

O=C(Cc1ccc(C(F)(F)F)cc1)/N=C\B(O)O:

Angles: O1–C2–C3 123°, O1–C2–N14 123°, C3–C2–N14 114°, C2–C3–C4 108°, C3–C4–C5 120°, C3–C4–C13 121°, C5–C4–C13 119°, C4–C5–C6 121°, C5–C6–C7 120°, C6–C7–C8 121°, C6–C7–C12 120°, C8–C7–C12 119°, C7–C8–F9 111°, C7–C8–F10 112°, C7–C8–F11 112°, F9–C8–F10 107°, F9–C8–F11 107°, F10–C8–F11 107°, C7–C12–C13 120°, C4–C13–C12 121°, C2–N14–C15 122°, N14–C15–B16 127°, C15–B16–O17 123°, C15–B16–O18 116°, O17–B16–O18 121°

N14=C15 Z: C2 and B16 on the same side

Positions:
O1 -3.112 1.333 -0.876
C2 -2.261 0.696 -1.465
C3 -2.087 -0.800 -1.297
C4 -0.885 -1.021 -0.411
C5 -1.004 -0.876 0.969
C6 0.110 -0.998 1.793
C7 1.351 -1.262 1.231
C8 2.574 -1.400 2.087
F9 3.541 -0.558 1.699
F10 2.325 -1.150 3.374
F11 3.090 -2.635 2.015
C12 1.484 -1.411 -0.147
C13 0.369 -1.289 -0.961
N14 -1.373 1.269 -2.371
C15 -0.396 2.006 -1.992
B16 -0.015 2.386 -0.492
O17 -0.932 2.576 0.483
O18 1.308 2.541 -0.246
H19 -2.991 -1.191 -0.838
H20 -1.934 -1.262 -2.270
H21 -1.970 -0.654 1.402
H22 0.012 -0.882 2.861
H23 2.455 -1.615 -0.578
H24 0.471 -1.396 -2.033
H25 0.226 2.394 -2.797
H26 -1.841 2.442 0.187
H27 1.486 2.764 0.671